Computed proton affinities (isolated molecules, 298.15 K, ±0.02 eV)

**CSCC(=O)c1cccc(C(C)=O)c1**

| ion formed | atom | proton affinity (eV) |
| --- | --- | --- |
| CSCC(=[OH+])c1cccc(C(C)=O)c1 | O | 9.102 |
| C[SH+]CC(=O)c1cccc(C(C)=O)c1 | S | 8.918 |
| CSCC(=O)c1cccc(C(C)=[OH+])c1 | O | 8.864 |

**NC(=O)c1ccc2cccc(C(N)=O)c2c1**

| ion formed | atom | proton affinity (eV) |
| --- | --- | --- |
| NC(=O)c1cccc2ccc(C(N)=[OH+])cc12 | O | 9.470 |
| NC(=O)c1ccc2cccc(C(N)=[OH+])c2c1 | O | 9.305 |

**O=CC=CC=Cc1cccs1**

| ion formed | atom | proton affinity (eV) |
| --- | --- | --- |
| [OH+]=CC=CC=Cc1cccs1 | O | 9.348 |

**CP(C)c1cnsc1**

| ion formed | atom | proton affinity (eV) |
| --- | --- | --- |
| C[PH+](C)c1cnsc1 | P | 9.679 |
| CP(C)c1c[nH+]sc1 | N | 9.260 |

**C(#Cn1ncnn1)c1ccccc1**

| ion formed | atom | proton affinity (eV) |
| --- | --- | --- |
| C(#Cn1nc[nH+]n1)c1ccccc1 | N | 8.897 |
| C(#Cn1ncn[nH+]1)c1ccccc1 | N | 8.392 |
| C(#Cn1nnc[nH+]1)c1ccccc1 | N | 8.328 |

**NCC1CCC(S)C1**

| ion formed | atom | proton affinity (eV) |
| --- | --- | --- |
| [NH3+]CC1CCC(S)C1 | N | 9.868 |

**CSc1nccc(C(=O)O)n1**

| ion formed | atom | proton affinity (eV) |
| --- | --- | --- |
| CSc1nccc(C(=O)O)[nH+]1 | N | 9.352 |
| CSc1nc(C(=O)O)cc[nH+]1 | N | 9.194 |
| CSc1nccc(C(O)=[OH+])n1 | O | 8.556 |
| C[SH+]c1nccc(C(=O)O)n1 | S | 8.233 |

**COC(=O)COC(=O)C(O)OC(C)=O**

| ion formed | atom | proton affinity (eV) |
| --- | --- | --- |
| COC(=[OH+])COC(=O)C(O)OC(C)=O | O | 9.052 |
| COC(=O)COC(=[OH+])C(O)OC(C)=O | O | 8.860 |
| COC(=O)COC(=O)C(O)OC(C)=[OH+] | O | 8.816 |
| C[OH+]C(=O)COC(=O)C(O)OC(C)=O | O | 8.379 |